# Conformers (computed, isolated molecules, atoms numbered as in the SMILES, hydrogens last, ±0.4 kJ/mol)

## FCC=C=CCCl

| conformer | shape | ΔE (kJ/mol) |
| --- | --- | --- |
| 1 | F1-C2-C3-C4 120°; C4-C5-C6-Cl7 119° | 0.0 |
| 2 | F1-C2-C3-C4 121°; C4-C5-C6-Cl7 -115° | 0.2 |
| 3 | F1-C2-C3-C4 -119°; C4-C5-C6-Cl7 118° | 0.3 |
| 4 | F1-C2-C3-C4 2°; C4-C5-C6-Cl7 -117° | 3.9 |

## FCC=C=COC(F)(F)F

| conformer | shape | ΔE (kJ/mol) |
| --- | --- | --- |
| 1 | F1-C2-C3-C4 127°; C4-C5-O6-C7 -2°; C5-O6-C7-F8 -60° | 0.0 |
| 2 | F1-C2-C3-C4 -125°; C4-C5-O6-C7 -151°; C5-O6-C7-F8 -179° | 0.6 |
| 3 | F1-C2-C3-C4 127°; C4-C5-O6-C7 179°; C5-O6-C7-F8 180° | 0.7 |
| 4 | F1-C2-C3-C4 -128°; C4-C5-O6-C7 -175°; C5-O6-C7-F8 -60° | 1.5 |
| 5 | F1-C2-C3-C4 1°; C4-C5-O6-C7 -154°; C5-O6-C7-F8 60° | 3.3 |

## FCC=C=Cc1ccc(Cl)cc1

| conformer | shape | ΔE (kJ/mol) |
| --- | --- | --- |
| 1 | F1-C2-C3-C4 -120°; C4-C5-C6-C7 176° | 0.0 |
| 2 | F1-C2-C3-C4 -121°; C4-C5-C6-C7 177° | 0.8 |

## FCC=C=Cc1ccc(F)cc1

| conformer | shape | ΔE (kJ/mol) |
| --- | --- | --- |
| 1 | F1-C2-C3-C4 -119°; C4-C5-C6-C7 176° | 0.0 |
| 2 | F1-C2-C3-C4 119°; C4-C5-C6-C7 180° | 0.9 |